Vibrations (computed, gas phase, harmonic)

**C=C[C@H](O/C=C/C1CC1)c1ccc([N+](=O)[O-])cc1, C14H15NO3**

Vibrational wavenumbers, cm⁻¹: 22, 26, 50, 56, 62, 79, 92, 129, 157, 178, 203, 248, 281, 297, 340, 364, 382, 409, 416, 449, 505, 521, 532, 627, 638, 653, 698, 721, 766, 782, 810, 829, 834, 852, 870, 883, 893, 923, 949, 951, 960, 981, 986, 1000, 1012, 1032, 1035, 1052, 1075, 1121, 1128, 1134, 1164, 1185, 1194, 1203, 1218, 1223, 1231, 1299, 1302, 1313, 1326, 1340, 1354, 1364, 1386, 1420, 1444, 1463, 1474, 1514, 1532, 1585, 1648, 1656, 1696, 1711, 3020, 3143, 3147, 3148, 3163, 3170, 3172, 3180, 3197, 3207, 3230, 3234, 3235, 3242, 3243
Zero-point energy: 694 kJ/mol
Entropy at 298.15 K (vibrations below 60 cm^-1 counted as 60): 560.0 J/(mol K)
Rotational constants (GHz): 0.475, 0.264, 0.195

**C[C@]1(OC[C@H](Cl)CCO)CC[C@H](C#N)c2nnoc21, C12H16ClN3O3**

Vibrational wavenumbers, cm⁻¹: 27, 34, 41, 68, 78, 101, 109, 137, 152, 162, 201, 242, 249, 266, 280, 294, 303, 311, 322, 361, 379, 414, 438, 454, 489, 500, 534, 572, 586, 626, 648, 688, 703, 752, 782, 850, 856, 876, 895, 918, 956, 973, 977, 995, 1025, 1030, 1072, 1086, 1091, 1106, 1124, 1145, 1164, 1196, 1201, 1222, 1232, 1251, 1255, 1264, 1269, 1297, 1309, 1319, 1348, 1372, 1376, 1391, 1400, 1413, 1416, 1429, 1444, 1452, 1480, 1482, 1492, 1497, 1509, 1518, 1539, 1660, 2292, 3022, 3033, 3048, 3051, 3055, 3068, 3070, 3082, 3084, 3113, 3113, 3125, 3128, 3133, 3140, 3853
Zero-point energy: 735 kJ/mol
Entropy at 298.15 K (vibrations below 60 cm^-1 counted as 60): 581.7 J/(mol K)
Rotational constants (GHz): 0.540, 0.243, 0.209

**C[C@]1(OC[C@@H](Cl)CCO)CC[C@H](C#N)c2nnoc21, C12H16ClN3O3**

Vibrational wavenumbers, cm⁻¹: 20, 34, 37, 67, 84, 113, 115, 135, 154, 170, 187, 227, 246, 264, 272, 289, 300, 306, 337, 351, 370, 404, 426, 470, 484, 496, 527, 555, 573, 611, 666, 680, 703, 721, 766, 841, 858, 896, 904, 942, 976, 989, 991, 1004, 1009, 1026, 1063, 1084, 1102, 1108, 1124, 1140, 1169, 1198, 1207, 1217, 1234, 1255, 1261, 1266, 1291, 1299, 1313, 1321, 1341, 1375, 1376, 1387, 1397, 1411, 1421, 1427, 1445, 1456, 1484, 1486, 1492, 1498, 1509, 1513, 1544, 1662, 2299, 3020, 3027, 3042, 3052, 3057, 3063, 3064, 3074, 3077, 3110, 3116, 3117, 3131, 3141, 3143, 3858
Zero-point energy: 735 kJ/mol
Entropy at 298.15 K (vibrations below 60 cm^-1 counted as 60): 582.7 J/(mol K)
Rotational constants (GHz): 0.596, 0.211, 0.176